Calculated proton affinities of CN(C)COC(=O)C(N)Cc1ccccc1 (isolated molecules, 298.15 K, ±0.03 eV)

| ion formed | atom | proton affinity (eV) |
| --- | --- | --- |
| C[NH+](C)COC(=O)C(N)Cc1ccccc1 | N | 9.984 |
| CN(C)COC(=O)C([NH3+])Cc1ccccc1 | N | 9.795 |